Vibrations, computed (gas phase, harmonic)

**C[Si](C)(C)[C@]1(C(F)F)CNC[C@@H]1/N=C/c1nnc(S(C)(=O)=O)[nH]1, C12H21F2N5O2SSi**

Harmonic vibrations (cm^-1): 15, 21, 26, 33, 60, 75, 81, 103, 130, 135, 150, 154, 159, 172, 177, 192, 198, 201, 204, 209, 226, 233, 239, 251, 281, 310, 317, 329, 350, 359, 374, 385, 441, 501, 517, 562, 563, 572, 600, 623, 647, 659, 686, 700, 701, 710, 730, 745, 770, 774, 787, 808, 842, 863, 869, 874, 909, 958, 976, 978, 983, 996, 1026, 1038, 1052, 1064, 1082, 1097, 1110, 1133, 1152, 1156, 1163, 1196, 1203, 1245, 1250, 1277, 1284, 1291, 1306, 1318, 1334, 1357, 1381, 1391, 1395, 1412, 1414, 1438, 1447, 1454, 1455, 1458, 1464, 1465, 1469, 1471, 1473, 1480, 1486, 1529, 1543, 1560, 1698, 2988, 2995, 3025, 3030, 3031, 3032, 3063, 3082, 3084, 3091, 3105, 3106, 3110, 3112, 3113, 3127, 3138, 3171, 3183, 3563, 3624
Zero-point energy: 9.379 eV
Entropy at 298.15 K (vibrations below 60 cm^-1 counted as 60): 708.8 J/(mol K)
Rotational constants (GHz): 0.417, 0.109, 0.103

**C[Si](C)(C)[C@]1(C(F)F)CNC[C@@H]1/N=C\c1nnc(S(C)(=O)=O)[nH]1, C12H21F2N5O2SSi**

Harmonic vibrations (cm^-1): 14, 18, 36, 42, 54, 71, 99, 111, 125, 129, 133, 139, 151, 158, 170, 191, 199, 201, 211, 215, 227, 234, 244, 264, 293, 307, 324, 340, 346, 366, 406, 426, 468, 510, 532, 555, 561, 582, 604, 623, 662, 690, 694, 696, 701, 704, 706, 767, 776, 782, 790, 832, 866, 870, 871, 880, 935, 942, 975, 977, 983, 994, 1022, 1029, 1038, 1055, 1070, 1093, 1102, 1119, 1138, 1148, 1169, 1178, 1209, 1244, 1267, 1284, 1289, 1295, 1298, 1353, 1356, 1375, 1376, 1383, 1391, 1400, 1410, 1433, 1437, 1448, 1455, 1455, 1462, 1462, 1466, 1467, 1473, 1475, 1483, 1516, 1531, 1536, 1701, 2983, 2983, 3028, 3029, 3033, 3037, 3062, 3084, 3089, 3100, 3103, 3107, 3112, 3132, 3134, 3136, 3145, 3170, 3182, 3541, 3547
Zero-point energy: 9.386 eV
Entropy at 298.15 K (vibrations below 60 cm^-1 counted as 60): 705.5 J/(mol K)
Rotational constants (GHz): 0.407, 0.131, 0.123

**CC(C)(C)N(C#Cc1nnon1)C#Cc1nnns1, C10H9N7OS**

Harmonic vibrations (cm^-1): 15, 19, 20, 22, 39, 54, 81, 122, 126, 137, 220, 250, 278, 282, 297, 308, 327, 363, 374, 404, 413, 420, 425, 476, 508, 512, 576, 581, 591, 650, 655, 656, 700, 727, 743, 765, 850, 930, 939, 943, 952, 974, 1040, 1045, 1052, 1058, 1067, 1105, 1182, 1222, 1249, 1278, 1295, 1301, 1352, 1410, 1413, 1438, 1473, 1482, 1491, 1494, 1505, 1510, 1513, 1525, 1593, 2295, 2340, 3038, 3048, 3051, 3121, 3124, 3130, 3135, 3136, 3138
Zero-point energy: 5.230 eV
Entropy at 298.15 K (vibrations below 60 cm^-1 counted as 60): 590.1 J/(mol K)
Rotational constants (GHz): 0.467, 0.151, 0.117